A relaxed molecule: computed positions (Å); atoms in no particular order

atom x y z
C1 0.875 -1.059 0.298
H2 2.171 1.420 -1.801
C3 -0.450 -0.487 0.500
H4 0.484 1.348 -1.042
C5 1.781 -0.248 -0.590
C6 -1.555 -0.031 0.677
O7 -3.741 0.034 1.519
C8 1.461 0.902 -1.175
C9 -2.868 0.546 0.856
H10 2.767 -0.671 -0.738
H11 -3.032 1.502 0.341
H12 0.760 -2.063 -0.117
H13 1.348 -1.195 1.274

Bonds of each atom but hydrogen, with their lengths:
C1: C3 1.457, C5 1.506, H12 1.092, H13 1.093
C3: C1 1.457, C6 1.208
C5: C1 1.506, C8 1.329, H10 1.083
C6: C3 1.208, C9 1.445
O7: C9 1.210
C8: H2 1.079, H4 1.082, C5 1.329
C9: C6 1.445, O7 1.210, H11 1.098

Double bonds: C5=C8, O7=C9
Triple bond: C3#C6

SMILES: C=CCC#CC=O

Atoms in the order of the SMILES: C8, C5, C1, C3, C6, C9, O7